## Calculated bonds broken and formed (gas phase, 298.15 K, bond dissociation enthalpies in kcal/mol, ±0.6 kcal/mol)

COC(=O)c1cncc(S(C)(=O)=O)c1 + ClCl → Cl + COC(=O)c1cncc(S(C)(=O)=O)c1Cl
Broken: H-C in COC(=O)c1cncc(S(C)(=O)=O)c1 114.8, Cl-Cl in ClCl 57.8
Formed: H-Cl in Cl 103.0, C-Cl in COC(=O)c1cncc(S(C)(=O)=O)c1Cl 90.5
ΔH = 172.6 - 193.5 = -20.9 kcal/mol